Conformers (computed, gas phase, atoms numbered as in the SMILES, hydrogens last, ±0.4 kJ/mol)

**C1C[C@H]2NC[C@@H](SC[C@H]3N[C@@H]4CS[C@H]4O3)[C@@H]2CS1**

conformer: shape | relative energy (kJ/mol)
- 1: C5-C6-S7-C8 -61°; C6-S7-C8-C9 -82°; S7-C8-C9-N10 73°; N4 on C3 equatorial; C6 on C16 equatorial | 0.00
- 2: C5-C6-S7-C8 -96°; C6-S7-C8-C9 78°; S7-C8-C9-N10 175°; N4 on C3 equatorial; C6 on C16 equatorial | 3.00
- 3: C5-C6-S7-C8 178°; C6-S7-C8-C9 75°; S7-C8-C9-N10 173°; N4 on C3 equatorial; C6 on C16 equatorial | 3.18
- 4: C5-C6-S7-C8 75°; C6-S7-C8-C9 -57°; S7-C8-C9-N10 -175°; N4 on C3 equatorial; C6 on C16 equatorial | 4.42
- 5: C5-C6-S7-C8 -97°; C6-S7-C8-C9 75°; S7-C8-C9-N10 172°; N4 on C3 equatorial; C6 on C16 equatorial | 6.85

**CC(=O)Oc1cccc(OC(F)(F)F)c1**

- 1: C1-C2-O4-C5 -179°; C2-O4-C5-C6 62°; C8-C9-O10-C11 -2°; C9-O10-C11-F12 -60° | 0.00
- 2: C1-C2-O4-C5 179°; C2-O4-C5-C6 -62°; C8-C9-O10-C11 -178°; C9-O10-C11-F12 60° | 0.06
- 3: C1-C2-O4-C5 -180°; C2-O4-C5-C6 -116°; C8-C9-O10-C11 174°; C9-O10-C11-F12 -178° | 0.12
- 4: C1-C2-O4-C5 180°; C2-O4-C5-C6 -82°; C8-C9-O10-C11 -180°; C9-O10-C11-F12 -61° | 0.45
- 5: C1-C2-O4-C5 -1°; C2-O4-C5-C6 98°; C8-C9-O10-C11 -95°; C9-O10-C11-F12 180° | 15.46

**O[C@H]1CS[C@H]2CCN[C@]12C(F)(F)F**

- 1: H14-O1-C2-C3 -54°; N8-C9-C10-F11 -47° | 0.00
- 2: H14-O1-C2-C3 67°; N8-C9-C10-F11 68° | 5.92
- 3: H14-O1-C2-C3 -169°; N8-C9-C10-F11 61° | 12.55
- 4: H14-O1-C2-C3 59°; N8-C9-C10-F11 -177° | 21.34

**O[C@H]1CS[C@@H]2CCN[C@]12C(F)(F)F**

- 1: H14-O1-C2-C3 -46°; N8-C9-C10-F11 -66° | 0.00
- 2: H14-O1-C2-C3 -46°; N8-C9-C10-F11 171° | 4.21
- 3: H14-O1-C2-C3 -174°; N8-C9-C10-F11 -66° | 7.23
- 4: H14-O1-C2-C3 58°; N8-C9-C10-F11 50° | 11.65
- 5: H14-O1-C2-C3 62°; N8-C9-C10-F11 49° | 14.71

**O[C@H]1CS[C@@H]2CCN[C@@]12C(F)(F)F**

- 1: H14-O1-C2-C3 68°; N8-C9-C10-F11 -180°; hydrogen bond N8-H···O1 2.27 Å | 0.00
- 2: H14-O1-C2-C3 -30°; N8-C9-C10-F11 -173° | 3.49

**NC(=O)[C@H](F)CC=O**

- 1: H9-N1-C2-O3 2°; N1-C2-C4-F5 -5°; C2-C4-C6-C7 -164°; C4-C6-C7-O8 11° | 0.00
- 2: H9-N1-C2-O3 -164°; N1-C2-C4-F5 -10°; C2-C4-C6-C7 58°; C4-C6-C7-O8 -5° | 0.02
- 3: H9-N1-C2-O3 0°; N1-C2-C4-F5 0°; C2-C4-C6-C7 -172°; C4-C6-C7-O8 -136° | 3.83
- 4: H9-N1-C2-O3 -173°; N1-C2-C4-F5 -23°; C2-C4-C6-C7 -72°; C4-C6-C7-O8 -58° | 4.30
- 5: H9-N1-C2-O3 180°; N1-C2-C4-F5 -4°; C2-C4-C6-C7 63°; C4-C6-C7-O8 139° | 4.54